## Conformers (computed, gas phase, atoms numbered as in the SMILES, hydrogens last, machine-learned potential, ±0.4 kJ/mol)

### CP(C)[C@H]1CC[C@H](C(C)(C)C)C1=O

conformer: shape | energy above the lowest (kJ/mol)
- 1: C1-P2-C4-C5 -82°; C6-C7-C8-C9 51° | 0.0
- 2: C1-P2-C4-C5 164°; C6-C7-C8-C9 -72° | 0.7
- 3: C1-P2-C4-C5 -84°; C6-C7-C8-C9 -179° | 5.8
- 4: C1-P2-C4-C5 176°; C6-C7-C8-C9 -57° | 5.9
- 5: C1-P2-C4-C5 58°; C6-C7-C8-C9 -178° | 16.4

### CP(C)[C@H]1CC[C@@H](C(C)(C)C)C1=O

- 1: C1-P2-C4-C5 178°; C6-C7-C8-C9 -48° | 0.0
- 2: C1-P2-C4-C5 -82°; C6-C7-C8-C9 72° | 5.1
- 3: C1-P2-C4-C5 163°; C6-C7-C8-C9 56° | 7.8
- 4: C1-P2-C4-C5 -42°; C6-C7-C8-C9 -50° | 11.5
- 5: C1-P2-C4-C5 173°; C6-C7-C8-C9 57° | 12.5